Bond strengths of O=C(C=CO)CCCl (computed, gas phase, 298.15 K, some bonds left out, ±1.9 kJ/mol)

| bond | radicals formed | bond dissociation enthalpy (kJ/mol) |
| --- | --- | --- |
| C-O | [CH]=CC(=O)CCCl + [OH] | 498.7 |
| C-H | O=C([C]=CO)CCCl + [H] | 487.4 |
| C-C | O=[C]CCCl + [CH]=CO | 452.3 |
| C-H | O=C(C=CO)C[CH]Cl + [H] | 410.9 |
| O-H | [O]C=CC(=O)CCCl + [H] | 396.8 |
| C-H | O=C([CH]CCl)C=CO + [H] | 387.7 |
| C-C | O=[C]C=CO + [CH2]CCl | 365.8 |
| C-Cl | [CH2]CC(=O)C=CO + [Cl] | 352.2 |
| C-C | [CH2]C(=O)C=CO + [CH2]Cl | 344.2 |